Conformers of C#C/C=C/[C@H](CC=C)OC=C (computed, gas phase, atoms numbered as in the SMILES, hydrogens last, machine-learned potential, ±0.004 eV)

{"conformer": "1", "shape": "C3-C4-C5-C6 -107°; C4-C5-C6-C7 177°; C5-C6-C7-C8 -120°; C4-C5-O9-C10 -77°; C5-O9-C10-C11 1°", "relative_energy_ev": 0.000}
{"conformer": "2", "shape": "C3-C4-C5-C6 113°; C4-C5-C6-C7 65°; C5-C6-C7-C8 -118°; C4-C5-O9-C10 -82°; C5-O9-C10-C11 7°", "relative_energy_ev": 0.003}
{"conformer": "3", "shape": "C3-C4-C5-C6 -107°; C4-C5-C6-C7 64°; C5-C6-C7-C8 115°; C4-C5-O9-C10 -76°; C5-O9-C10-C11 1°", "relative_energy_ev": 0.003}
{"conformer": "4", "shape": "C3-C4-C5-C6 124°; C4-C5-C6-C7 70°; C5-C6-C7-C8 -116°; C4-C5-O9-C10 -158°; C5-O9-C10-C11 0°", "relative_energy_ev": 0.013}
{"conformer": "5", "shape": "C3-C4-C5-C6 118°; C4-C5-C6-C7 68°; C5-C6-C7-C8 112°; C4-C5-O9-C10 -157°; C5-O9-C10-C11 0°", "relative_energy_ev": 0.026}